Geometry and vibrations (calculated, gas phase, Å, at the energy minimum):

**CN[C@]12CCCCC[C@H]1C[C@@H]2C[C@H]1CCCOC1, C16H29NO**

Frequencies (harmonic, cm-1): 23, 53, 73, 85, 116, 131, 143, 152, 214, 215, 241, 246, 278, 282, 298, 325, 348, 356, 386, 411, 429, 462, 468, 509, 517, 534, 562, 619, 654, 723, 764, 778, 790, 823, 848, 860, 870, 881, 888, 907, 915, 934, 945, 964, 984, 1009, 1014, 1027, 1040, 1050, 1058, 1063, 1072, 1100, 1108, 1122, 1131, 1143, 1146, 1152, 1168, 1174, 1186, 1199, 1218, 1232, 1235, 1236, 1242, 1253, 1275, 1276, 1279, 1296, 1306, 1316, 1328, 1332, 1346, 1362, 1367, 1369, 1377, 1384, 1389, 1391, 1397, 1403, 1405, 1412, 1422, 1459, 1479, 1484, 1485, 1490, 1492, 1493, 1494, 1499, 1500, 1508, 1510, 1512, 1515, 1530, 2968, 2971, 2981, 3003, 3018, 3020, 3021, 3022, 3026, 3032, 3037, 3040, 3041, 3048, 3048, 3060, 3065, 3074, 3076, 3078, 3083, 3086, 3087, 3090, 3101, 3103, 3115, 3122, 3524
Zero-point energy: 273.3 kcal/mol
Entropy at 298.15 K (vibrations below 60 cm^-1 counted as 60): 551.7 J/(mol K)
Rotational constants (GHz): 0.816, 0.230, 0.225

47
CN[C@]12CCCCC[C@H]1C[C@@H]2C[C@H]1CCCOC1 C16H29NO
C -1.4318 -2.6692 -0.4258
N -0.5626 -1.6495 0.1486
C -0.0364 -0.6650 -0.8019
C -1.2085 0.1688 -1.3178
C -0.8926 1.2080 -2.3906
C -0.8770 0.6525 -3.8148
C -0.0999 -0.6559 -3.9757
C 1.1943 -0.6866 -3.1629
C 1.0046 -1.3123 -1.7870
C 2.1162 -0.9367 -0.7818
C 1.1587 0.0934 -0.1456
C 1.2587 0.3375 1.3501
C 0.3264 1.4323 1.8887
C -1.0289 0.8979 2.3688
C -0.8836 0.1420 3.6871
C -0.1192 0.9749 4.6995
O 1.1391 1.3826 4.1890
C 0.9725 2.1943 3.0403
H -2.4274 -2.2664 -0.6013
H -1.5317 -3.4839 0.2887
H -1.0650 -3.0885 -1.3708
H 0.2156 -2.1101 0.6023
H -1.9871 -0.4950 -1.7022
H -1.6390 0.6643 -0.4453
H -1.6414 2.0003 -2.3418
H 0.0599 1.6933 -2.1712
H -1.9048 0.4983 -4.1519
H -0.4460 1.4078 -4.4761
H 0.1082 -0.8104 -5.0351
H -0.7243 -1.4981 -3.6644
H 1.6014 0.3243 -3.0705
H 1.9568 -1.2693 -3.6845
H 0.8417 -2.3839 -1.9209
H 3.0456 -0.5561 -1.2049
H 2.3571 -1.7460 -0.0910
H 1.2803 1.0481 -0.6628
H 2.2951 0.6267 1.5521
H 1.1038 -0.5931 1.8988
H 0.1550 2.1582 1.0856
H -1.7048 1.7458 2.5192
H -1.4686 0.2425 1.6198
H -0.3515 -0.7970 3.5257
H -1.8668 -0.1105 4.0890
H -0.7036 1.8658 4.9689
H 0.0876 0.4133 5.6082
H 0.3563 3.0665 3.3000
H 1.9676 2.5440 2.7681

**CC(=O)NCOC(=N)CCC#N, C7H11N3O2**

Frequencies (harmonic, cm-1): 37, 45, 61, 95, 103, 106, 143, 175, 233, 272, 350, 362, 382, 441, 502, 549, 568, 607, 641, 679, 705, 830, 840, 860, 881, 925, 998, 1002, 1032, 1057, 1066, 1110, 1121, 1182, 1205, 1249, 1276, 1339, 1354, 1362, 1399, 1409, 1453, 1476, 1481, 1484, 1487, 1495, 1538, 1710, 1768, 2297, 3051, 3070, 3081, 3119, 3125, 3128, 3137, 3169, 3197, 3532, 3632
Zero-point energy: 117.2 kcal/mol
Entropy at 298.15 K (vibrations below 60 cm^-1 counted as 60): 473.6 J/(mol K)
Rotational constants (GHz): 1.216, 0.767, 0.601

23
CC(=O)NCOC(=N)CCC#N C7H11N3O2
C 1.5191 2.0973 -1.7179
C 0.9119 0.7388 -1.9389
O 0.0351 0.5224 -2.7514
N 1.4230 -0.2575 -1.1389
C 0.7729 -1.5159 -1.0633
O -0.3979 -1.4769 -0.2208
C -0.1637 -1.2645 1.0841
N 1.0150 -1.2316 1.5556
C -1.4587 -1.0285 1.8100
C -2.2418 0.1253 1.1685
C -1.4372 1.3463 1.1159
N -0.7610 2.2834 1.0785
H 2.5748 2.0305 -1.4625
H 0.9928 2.5798 -0.8937
H 1.3888 2.6913 -2.6162
H 1.9836 0.0033 -0.3457
H 0.3891 -1.7818 -2.0400
H 1.4572 -2.2612 -0.6712
H 0.9894 -1.0488 2.5523
H -2.0706 -1.9285 1.7565
H -1.2503 -0.8132 2.8558
H -3.1501 0.3261 1.7334
H -2.5216 -0.1364 0.1500

**CC(C)(C)c1cc(=O)[nH]c(=O)[nH]1, C8H12N2O2**

Frequencies (harmonic, cm-1): 42, 100, 145, 171, 187, 218, 258, 290, 303, 324, 326, 384, 402, 433, 519, 532, 535, 604, 620, 653, 707, 742, 769, 816, 844, 940, 949, 962, 969, 1012, 1024, 1054, 1059, 1129, 1247, 1254, 1257, 1294, 1347, 1401, 1408, 1411, 1436, 1443, 1488, 1491, 1493, 1506, 1514, 1518, 1532, 1677, 1769, 1802, 3036, 3037, 3042, 3111, 3115, 3119, 3120, 3124, 3124, 3268, 3615, 3651
Zero-point energy: 125.3 kcal/mol
Entropy at 298.15 K (vibrations below 60 cm^-1 counted as 60): 437.7 J/(mol K)
Rotational constants (GHz): 1.422, 0.713, 0.530

24
CC(C)(C)c1cc(=O)[nH]c(=O)[nH]1 C8H12N2O2
C 0.5925 1.7567 -1.2812
C 0.6725 0.9030 -0.0201
C 0.2887 1.7692 1.1863
C 2.1105 0.3945 0.1405
C -0.2707 -0.2794 -0.1044
C -1.0873 -0.5546 -1.1421
C -1.9576 -1.7182 -1.1177
O -2.7272 -2.0417 -1.9988
N -1.8528 -2.4879 0.0426
C -1.0403 -2.2498 1.1250
O -0.9999 -2.9594 2.1057
N -0.2664 -1.1173 0.9920
H 0.8804 1.1895 -2.1656
H 1.2755 2.5996 -1.1830
H -0.4112 2.1521 -1.4317
H 0.3748 1.2295 2.1291
H 0.9528 2.6316 1.2384
H -0.7358 2.1282 1.0932
H 2.2495 -0.1770 1.0581
H 2.3931 -0.2389 -0.6997
H 2.7924 1.2438 0.1764
H -1.1281 0.0649 -2.0196
H -2.4406 -3.3047 0.1014
H 0.3351 -0.9339 1.7754

**CCC/C=C/c1cccc(CO)c1, C12H16O**

Frequencies (harmonic, cm-1): 20, 28, 58, 60, 97, 129, 158, 224, 246, 268, 277, 304, 332, 356, 428, 457, 482, 544, 615, 646, 708, 745, 771, 800, 836, 883, 904, 910, 929, 951, 988, 991, 998, 1015, 1036, 1071, 1076, 1111, 1123, 1154, 1185, 1186, 1209, 1249, 1272, 1295, 1308, 1325, 1335, 1349, 1354, 1373, 1396, 1417, 1422, 1480, 1486, 1500, 1508, 1513, 1515, 1523, 1630, 1656, 1707, 3012, 3023, 3032, 3035, 3057, 3078, 3092, 3109, 3117, 3134, 3141, 3173, 3173, 3188, 3202, 3836
Zero-point energy: 157.7 kcal/mol
Entropy at 298.15 K (vibrations below 60 cm^-1 counted as 60): 493.6 J/(mol K)
Rotational constants (GHz): 1.760, 0.281, 0.251

29
CCC/C=C/c1cccc(CO)c1 C12H16O
C 2.3933 4.4891 0.9948
C 2.0215 3.0168 0.9039
C 0.6128 2.8122 0.3492
C 0.2204 1.3711 0.2939
C -0.0912 0.7202 -0.8323
C -0.4659 -0.6941 -0.9501
C -0.5185 -1.2780 -2.2160
C -0.8613 -2.6181 -2.3724
C -1.1582 -3.3958 -1.2640
C -1.1242 -2.8284 0.0133
C -1.4682 -3.6647 1.2166
O -2.6840 -4.3821 1.0597
C -0.7870 -1.4902 0.1576
H 3.3967 4.6234 1.3956
H 2.3593 4.9584 0.0114
H 1.6986 5.0257 1.6414
H 2.7335 2.4880 0.2674
H 2.0870 2.5557 1.8923
H -0.0926 3.3578 0.9841
H 0.5428 3.2496 -0.6493
H 0.2217 0.8387 1.2402
H -0.0555 1.2691 -1.7686
H -0.2876 -0.6754 -3.0849
H -0.8945 -3.0518 -3.3621
H -1.4346 -4.4351 -1.3763
H -0.7074 -4.4267 1.3806
H -1.5003 -3.0297 2.1062
H -3.3652 -3.7509 0.8187
H -0.7913 -1.0548 1.1489

**CCC/C=C\c1cccc(CO)c1, C12H16O**

Frequencies (harmonic, cm-1): 25, 31, 46, 101, 125, 147, 158, 236, 242, 282, 288, 302, 375, 417, 434, 472, 474, 556, 638, 675, 713, 750, 756, 759, 826, 885, 901, 922, 929, 937, 991, 996, 1000, 1005, 1016, 1067, 1072, 1111, 1122, 1136, 1182, 1186, 1208, 1247, 1264, 1284, 1304, 1318, 1329, 1345, 1366, 1385, 1417, 1421, 1445, 1475, 1496, 1503, 1507, 1514, 1518, 1524, 1628, 1653, 1693, 3020, 3024, 3032, 3035, 3063, 3086, 3091, 3106, 3116, 3137, 3158, 3175, 3184, 3187, 3201, 3834
Zero-point energy: 158.1 kcal/mol
Entropy at 298.15 K (vibrations below 60 cm^-1 counted as 60): 481.7 J/(mol K)
Rotational constants (GHz): 0.972, 0.519, 0.354

29
CCC/C=C\c1cccc(CO)c1 C12H16O
C -1.8901 2.8410 1.3537
C -0.4887 2.7440 0.7700
C 0.3582 1.6900 1.4849
C 1.7408 1.5766 0.9239
C 2.2383 0.5895 0.1652
C 1.5464 -0.6175 -0.3170
C 2.2567 -1.8179 -0.3927
C 1.6417 -2.9849 -0.8327
C 0.3095 -2.9683 -1.2232
C -0.4123 -1.7747 -1.1831
C -1.8488 -1.7452 -1.6324
O -2.6373 -2.7576 -1.0228
C 0.2091 -0.6152 -0.7320
H -2.4903 3.5846 0.8318
H -2.4058 1.8825 1.2812
H -1.8541 3.1172 2.4079
H 0.0117 3.7126 0.8344
H -0.5427 2.5011 -0.2937
H 0.4302 1.9653 2.5409
H -0.1497 0.7257 1.4455
H 2.4175 2.3866 1.1748
H 3.2864 0.6510 -0.1063
H 3.2957 -1.8358 -0.0904
H 2.2051 -3.9065 -0.8750
H -0.1767 -3.8725 -1.5631
H -2.2706 -0.7537 -1.4445
H -1.9172 -1.9374 -2.7025
H -2.5133 -2.6915 -0.0737
H -0.3500 0.3111 -0.7291

**CO[C@H]1CC[C@H](c2ccccc2)C1, C12H16O**

Frequencies (harmonic, cm-1): 15, 48, 68, 89, 129, 203, 207, 291, 297, 330, 393, 412, 475, 510, 535, 627, 647, 711, 741, 771, 788, 824, 858, 866, 914, 926, 938, 967, 987, 999, 1004, 1008, 1019, 1051, 1086, 1099, 1107, 1143, 1172, 1186, 1189, 1200, 1209, 1229, 1242, 1252, 1288, 1299, 1319, 1339, 1345, 1348, 1353, 1392, 1404, 1477, 1481, 1483, 1488, 1502, 1511, 1518, 1534, 1631, 1653, 2994, 3012, 3043, 3050, 3052, 3059, 3067, 3099, 3117, 3121, 3136, 3167, 3171, 3185, 3193, 3206
Zero-point energy: 159.8 kcal/mol
Entropy at 298.15 K (vibrations below 60 cm^-1 counted as 60): 455.6 J/(mol K)
Rotational constants (GHz): 2.305, 0.378, 0.358

29
CO[C@H]1CC[C@H](c2ccccc2)C1 C12H16O
C 2.6182 2.1876 -2.4773
O 2.0057 1.6278 -1.3405
C 0.5865 1.6334 -1.4241
C 0.0657 0.4906 -2.3175
C -0.2971 -0.6654 -1.3600
C 0.2080 -0.2289 0.0267
C -0.4876 -0.8833 1.1889
C 0.2370 -1.6237 2.1213
C -0.3931 -2.2294 3.2049
C -1.7654 -2.0998 3.3738
C -2.5018 -1.3623 2.4511
C -1.8677 -0.7620 1.3707
C 0.0626 1.2948 -0.0395
H 3.6922 2.1385 -2.3210
H 2.3695 1.6397 -3.3907
H 2.3200 3.2329 -2.6075
H 0.2579 2.6179 -1.7726
H 0.8340 0.2005 -3.0322
H -0.8019 0.8144 -2.8919
H 0.1346 -1.6170 -1.6646
H -1.3787 -0.8009 -1.3237
H 1.2744 -0.4526 0.0952
H 1.3076 -1.7245 1.9967
H 0.1893 -2.7995 3.9152
H -2.2582 -2.5678 4.2140
H -3.5706 -1.2550 2.5738
H -2.4557 -0.1926 0.6619
H -0.9937 1.5673 0.0269
H 0.6083 1.8197 0.7420